**Tautomers, computed (isolated molecules, 298.15 K, ±0.4 kcal/mol)**

tautomer A,tautomer B,ΔH (A to B) (kcal/mol),ΔG (A to B) (kcal/mol),B at equilibrium (%)
C=C(O)CC1CN1OC,CON1CC1CC(C)=O,-10.1,-11.3,>99
CON1CC1C=C(C)O,CON1CC1CC(C)=O,-6.3,-7.1,>99